Computed geometry and vibrations of C=C(CO/C=C/CO)C1CCC1, C10H16O2 (gas phase, Å, at the energy minimum)

28
C=C(CO/C=C/CO)C1CCC1 C10H16O2
H 0.930 -1.183 -1.358
H -0.683 2.487 0.024
H 2.849 1.899 -1.136
H 1.855 3.351 0.156
C -1.574 -1.476 -0.551
H -2.130 -4.557 0.168
O -0.773 -0.391 -0.495
H 0.378 3.144 2.829
C 0.627 -0.654 -0.451
H -1.140 1.636 1.511
C 1.356 0.647 -0.319
C -0.339 2.170 1.007
H 0.050 4.334 1.554
C -1.222 -2.766 -0.569
H 0.834 -1.298 0.412
H 1.187 0.850 1.783
H 2.611 2.888 1.695
C 2.268 0.992 -1.230
H -2.161 -3.979 -2.565
H -0.187 -3.079 -0.558
O -2.178 -4.600 -1.834
H 2.461 0.366 -2.091
C -2.261 -3.835 -0.635
C 0.376 3.316 1.753
H -2.615 -1.179 -0.573
C 1.041 1.465 0.890
C 1.697 2.844 1.108
H -3.256 -3.392 -0.526

Frequencies (harmonic, cm-1): 31, 38, 51, 111, 112, 125, 158, 192, 260, 288, 311, 321, 360, 385, 469, 525, 586, 604, 676, 738, 762, 795, 823, 914, 932, 933, 940, 947, 959, 971, 991, 1010, 1027, 1047, 1062, 1072, 1140, 1143, 1199, 1201, 1241, 1247, 1251, 1258, 1260, 1275, 1283, 1294, 1308, 1346, 1382, 1395, 1418, 1430, 1461, 1482, 1491, 1511, 1517, 1517, 1698, 1703, 3001, 3016, 3024, 3061, 3063, 3068, 3073, 3098, 3118, 3128, 3141, 3150, 3184, 3199, 3238, 3836
Zero-point energy: 153.5 kcal/mol
Entropy at 298.15 K (vibrations below 60 cm^-1 counted as 60): 476.6 J/(mol K)
Rotational constants (GHz): 2.351, 0.341, 0.310